Conformers of O=P(O)(O)OC[C@H](O)[C@@H]1CO1 (calculated, isolated molecules, atoms numbered as in the SMILES, hydrogens last, machine-learned potential, ±0.4 kJ/mol)

conformer	shape	ΔE (kJ/mol)
1	O1-P2-O3-H12 -168°; O1-P2-O4-H13 -65°; O1-P2-O5-C6 1°; P2-O5-C6-C7 100°; O5-C6-C7-O8 64°; hydrogen bond O4-H···O11 1.86 Å	0.00
2	O1-P2-O3-H12 82°; O1-P2-O4-H13 -16°; O1-P2-O5-C6 -41°; P2-O5-C6-C7 -99°; O5-C6-C7-O8 66°; hydrogen bond O3-H···O8 1.85 Å	8.00
3	O1-P2-O3-H12 -100°; O1-P2-O4-H13 15°; O1-P2-O5-C6 173°; P2-O5-C6-C7 -107°; O5-C6-C7-O8 67°; hydrogen bond O3-H···O8 1.78 Å	10.95
4	O1-P2-O3-H12 -9°; O1-P2-O4-H13 -56°; O1-P2-O5-C6 100°; P2-O5-C6-C7 -63°; O5-C6-C7-O8 77°; hydrogen bond O4-H···O8 1.87 Å	12.82
5	O1-P2-O3-H12 160°; O1-P2-O4-H13 58°; O1-P2-O5-C6 -24°; P2-O5-C6-C7 -76°; O5-C6-C7-O8 57°; hydrogen bond O4-H···O8 2.07 Å; hydrogen bond O8-H···O1 2.24 Å	12.94